Enthalpies of isomers, calculated (isolated molecules, 298.15 K)

C5H5Cl (±0.16 kcal/mol)

isomer	relative enthalpy (kcal/mol)
C#CC/C=C/Cl	0.0
C#CC/C=C\Cl	0.2

C7H11F3O3 (±0.6 kcal/mol)

isomer	relative enthalpy (kcal/mol)
O=C(O)C[C@H](CO)CCC(F)(F)F	0.0
C=CCCOCOCOC(F)(F)F	49.0
CC(C)COC(=O)[C@H](O)C(F)(F)F	10.8
CC(=O)CC[C@H](CO)OC(F)(F)F	15.8
CC(C)CC(=O)OCOC(F)(F)F	7.5

C10H8ClN3O2 (±0.7 kcal/mol)

isomer	relative enthalpy (kcal/mol)
Cc1c(C#C/C=N\O)cnc(C(N)=O)c1Cl	79.0
COc1nc(Cl)c2ccc(C(N)=O)cc2n1	0.0
COC(=O)c1c(Cl)cc2ncncc2c1N	10.3

C7H13BrO (±0.19 kcal/mol)

isomer	relative enthalpy (kcal/mol)
OC[C@H]1CCCC[C@H]1Br	0.1
OC[C@H]1CCCC[C@@H]1Br	0.0

C6H11FO (±0.4 kcal/mol)

isomer	relative enthalpy (kcal/mol)
COC[C@H]1C[C@@H]1CF	33.7
O[C@H]1CC[C@@H](CF)C1	0.4
OC[C@H]1CC[C@@H](F)C1	0.0

C21H24N2O (±1 kcal/mol)

isomer	relative enthalpy (kcal/mol)
CCc1ccc2cc(C(=O)Cc3ccc[nH]3)cnc2c1C(C)(C)C	7.0
C[C@H]1Cc2c(ccc3c2CC3)[C@H]([C@H](C)c2ccc(C(N)=O)cn2)C1	0.0
C[C@H](CC(C)(C)c1cc(CO)cc2cnncc12)c1ccccc1	21.4
C=C[C@]1(C#N)C[C@H](C(=O)c2cccc(C)c2)C[C@H]1/C=N/C1CCC1	45.7